# Torsional energies of COC(=O)[C@@H]1CCN=N1, computed (gas phase, the rest relaxed at each angle, atoms numbered as in the SMILES, hydrogens last, from a machine-learned potential, ±0.1 kcal/mol)

O2-C3-C5-C6 angle (degrees): relative energy (kcal/mol)
- 0: 2.5
- 60: 0.9
- 120: 2.2
- 180: 0.4
- 240: 0.7
- 300: 2.5